Torsional energies, computed (gas phase, the rest relaxed at each angle, atoms numbered as in the SMILES, hydrogens last, from a machine-learned potential, ±0.4 kJ/mol)

**C=C[C@@H]1O[C@@H]1N**

C1-C2-C3-O4 angle (degrees)	energy (kJ/mol)
0	0
15	3
30	9
45	19
60	28
75	25
90	18
105	12
120	9
135	8
150	10
165	10
180	9
195	7
210	5
225	5
240	7
255	10
270	14
285	16
300	15
315	10
330	5
345	1

**O=C(Br)CS**

O1-C2-C4-S5 angle (degrees)	energy (kJ/mol)
0	2
15	1
30	3
45	5
60	5
75	4
90	1
105	0
120	2
135	5
150	8
165	12
180	13
195	12
210	8
225	5
240	2
255	0
270	1
285	4
300	5
315	5
330	3
345	1

**Cc1ccc(CCF)cc1**

C5-C6-C7-F8 angle (degrees)	energy (kJ/mol)
0	26
15	22
30	15
45	7
60	3
75	3
90	8
105	13
120	15
135	13
150	7
165	2
180	0
195	2
210	7
225	13
240	15
255	13
270	8
285	3
300	3
315	7
330	15
345	22

**Clc1ccc(-c2cccc(CBr)c2)cc1**

C9-C10-C11-Br12 angle (degrees)	energy (kJ/mol)
0	9
15	8
30	7
45	4
60	2
75	1
90	0
105	0
120	1
135	3
150	5
165	7
180	8
195	7
210	5
225	3
240	1
255	0
270	0
285	1
300	2
315	4
330	7
345	8